Conformers, computed (isolated molecules, atoms numbered as in the SMILES, hydrogens last, from a machine-learned potential, ±0.004 eV)

C=C[C@H](Cl)N/C=C/CN:

conformer: shape | relative energy (eV)
1: C1-C2-C3-Cl4 138°; C2-C3-N5-C6 -170°; C3-N5-C6-C7 -149°; C6-C7-C8-N9 119°; C7-C8-N9-H19 -65° | 0.000
2: C1-C2-C3-Cl4 -109°; C2-C3-N5-C6 -172°; C3-N5-C6-C7 6°; C6-C7-C8-N9 -118°; C7-C8-N9-H19 65° | 0.022
3: C1-C2-C3-Cl4 1°; C2-C3-N5-C6 -169°; C3-N5-C6-C7 -148°; C6-C7-C8-N9 -116°; C7-C8-N9-H19 51° | 0.024
4: C1-C2-C3-Cl4 2°; C2-C3-N5-C6 -169°; C3-N5-C6-C7 -149°; C6-C7-C8-N9 120°; C7-C8-N9-H19 177° | 0.026
5: C1-C2-C3-Cl4 -4°; C2-C3-N5-C6 59°; C3-N5-C6-C7 151°; C6-C7-C8-N9 -117°; C7-C8-N9-H19 64° | 0.049

C=C[C@H](Cl)N/C=C\CN:

1: C1-C2-C3-Cl4 133°; C2-C3-N5-C6 -167°; C3-N5-C6-C7 -151°; C6-C7-C8-N9 -40°; C7-C8-N9-H19 -179°; hydrogen bond N5-H···N9 2.12 Å | 0.000
2: C1-C2-C3-Cl4 -110°; C2-C3-N5-C6 -170°; C3-N5-C6-C7 -149°; C6-C7-C8-N9 -37°; C7-C8-N9-H19 180°; hydrogen bond N5-H···N9 2.11 Å | 0.029
3: C1-C2-C3-Cl4 -4°; C2-C3-N5-C6 57°; C3-N5-C6-C7 147°; C6-C7-C8-N9 38°; C7-C8-N9-H19 62°; hydrogen bond N5-H···N9 2.11 Å | 0.060
4: C1-C2-C3-Cl4 137°; C2-C3-N5-C6 -169°; C3-N5-C6-C7 -150°; C6-C7-C8-N9 -99°; C7-C8-N9-H19 -64° | 0.118
5: C1-C2-C3-Cl4 -5°; C2-C3-N5-C6 58°; C3-N5-C6-C7 159°; C6-C7-C8-N9 125°; C7-C8-N9-H19 -180° | 0.174

C=C[C@H](Cl)N/C=C/OC(F)(F)F:

1: C1-C2-C3-Cl4 140°; C2-C3-N5-C6 -170°; C3-N5-C6-C7 2°; C6-C7-O8-C9 -126°; C7-O8-C9-F10 62° | 0.000
2: C1-C2-C3-Cl4 -113°; C2-C3-N5-C6 -174°; C3-N5-C6-C7 4°; C6-C7-O8-C9 131°; C7-O8-C9-F10 178° | 0.014
3: C1-C2-C3-Cl4 4°; C2-C3-N5-C6 -167°; C3-N5-C6-C7 2°; C6-C7-O8-C9 -124°; C7-O8-C9-F10 63° | 0.018
4: C1-C2-C3-Cl4 144°; C2-C3-N5-C6 65°; C3-N5-C6-C7 152°; C6-C7-O8-C9 -119°; C7-O8-C9-F10 -58° | 0.069
5: C1-C2-C3-Cl4 -17°; C2-C3-N5-C6 61°; C3-N5-C6-C7 -3°; C6-C7-O8-C9 131°; C7-O8-C9-F10 59° | 0.071